Electron affinities of radicals, calculated (gas phase, 298.15 K, ±0.7 kcal/mol):

radical                                   anion                                      electron affinity (kcal/mol)
C[Si](C)(C)n1cc(C(=O)OC2NC[C](C#N)O2)cn1  C[Si](C)(C)n1cc(C(=O)OC2NC[C-](C#N)O2)cn1  42.2